**Calculated isomers (gas phase, 298.15 K, from a machine-learned potential, ±0.2 kcal/mol)**

C9H11N:

isomer,ΔH relative to the lowest isomer listed (kcal/mol)
C#C/C=C/C=C/C=C/CN,0.0
C#C/C=C/C=C\C=C\CN,1.4
C#C/C=C/C=C/C=C\CN,1.5
C#C/C=C/C=C\C=C/CN,3.2

C12H23N3O3:

isomer,ΔH relative to the lowest isomer listed (kcal/mol)
CO[C@H]1CNC[C@H](C(N)=O)[C@@H]2N[C@@](C)(CO)C[C@H]21,0.0
CO[C@H]1CNC[C@H](C(N)=O)[C@H]2N[C@](C)(CO)C[C@H]21,0.7
CO[C@H]1CNC[C@H](C(N)=O)[C@@H]2N[C@](C)(CO)C[C@H]21,1.1
CO[C@H]1CNC[C@H](C(N)=O)[C@H]2N[C@](C)(CO)C[C@@H]21,3.2